Electron affinities of radicals, computed (isolated molecules, 298.15 K, machine-learned potential, ±0.02 eV)

radical: anion, electron affinity (eV)
- [CH2]S(=O)C(C)=CP(C)C: [CH2-]S(=O)C(C)=CP(C)C, 1.971